# Computed enthalpies of isomers (isolated molecules, 298.15 K, from a machine-learned potential, ±1.1 kJ/mol)

## C9H11N3O4S

isomer: ΔH relative to the lowest isomer listed (kJ/mol)
O=C(O)[C@@H]1CC[C@@H](O)[C@@H](C(=O)c2nnsn2)C1: 0.0
O=C(O)[C@@H]1CC[C@H](O)[C@H](C(=O)c2nnsn2)C1: 0.5
O=C(O)[C@@H]1CC[C@@H](O)[C@H](C(=O)c2nnsn2)C1: 0.7
O=C(O)[C@@H]1CC[C@H](O)[C@@H](C(=O)c2nnsn2)C1: 7.4

## C11H16BClFO4P

CO[C@@H]([C@@H](CO)B(O)O)[P@](C)c1c(F)cccc1Cl: 0.0
CO[C@@H]([C@H](CO)B(O)O)[P@](C)c1c(F)cccc1Cl: 5.4
CO[C@@H]([C@H](CO)B(O)O)[P@@](C)c1c(F)cccc1Cl: 9.2
CO[C@@H]([C@@H](CO)B(O)O)[P@@](C)c1c(F)cccc1Cl: 9.8

## C13H13Br

Br[C@H]1C=C[C@@H](Cc2ccccc2)C=C1: 0.0
Br[C@H]1C=C[C@H](Cc2ccccc2)C=C1: 0.7

## C11H14ClN3O2

CO[C@@H](C[C@H](C)c1cnoc1)c1ncc(Cl)[nH]1: 0.0
CO[C@@H](C[C@@H](C)c1cnoc1)c1ncc(Cl)[nH]1: 2.8